## Enthalpies of isomers, calculated (gas phase, 298.15 K)

### C9H11ClF3NO (±0.2 kcal/mol)

{"isomer": "C#C[C@@]1(O)CNCC[C@@H](Cl)[C@H]1C(F)(F)F", "enthalpy_above_the_lowest_of_these_kcal_per_mol": 0.0}
{"isomer": "C#C[C@@]1(O)CNCC[C@H](Cl)[C@H]1C(F)(F)F", "enthalpy_above_the_lowest_of_these_kcal_per_mol": 0.9}
{"isomer": "C#C[C@@]1(O)CNCC[C@H](Cl)[C@@H]1C(F)(F)F", "enthalpy_above_the_lowest_of_these_kcal_per_mol": 1.3}
{"isomer": "C#C[C@@]1(O)CNCC[C@@H](Cl)[C@@H]1C(F)(F)F", "enthalpy_above_the_lowest_of_these_kcal_per_mol": 1.5}

### C2H3N5O (±0.18 kcal/mol)

{"isomer": "O/N=C/c1nn[nH]n1", "enthalpy_above_the_lowest_of_these_kcal_per_mol": 0.0}
{"isomer": "O/N=C\\c1nn[nH]n1", "enthalpy_above_the_lowest_of_these_kcal_per_mol": 0.9}

### C9H15NO (±0.2 kcal/mol)

{"isomer": "C#C[C@@H]1CC[C@@H](N)C[C@H]1CO", "enthalpy_above_the_lowest_of_these_kcal_per_mol": 0.0}
{"isomer": "C#C[C@@H]1CC[C@H](N)C[C@@H]1CO", "enthalpy_above_the_lowest_of_these_kcal_per_mol": 0.4}
{"isomer": "C#C[C@@H]1CC[C@@H](N)C[C@@H]1CO", "enthalpy_above_the_lowest_of_these_kcal_per_mol": 0.7}
{"isomer": "C#C[C@@H]1CC[C@H](N)C[C@H]1CO", "enthalpy_above_the_lowest_of_these_kcal_per_mol": 0.8}

### C15H17N (±0.3 kcal/mol)

{"isomer": "C#CC1(/C=N/c2ccccc2)CCCCC1", "enthalpy_above_the_lowest_of_these_kcal_per_mol": 0.0}
{"isomer": "C#CC1(/C=N\\c2ccccc2)CCCCC1", "enthalpy_above_the_lowest_of_these_kcal_per_mol": 5.4}

### C3H5NS2 (±0.3 kcal/mol)

{"isomer": "CSSCC#N", "enthalpy_above_the_lowest_of_these_kcal_per_mol": 0.0}
{"isomer": "N#CCSCS", "enthalpy_above_the_lowest_of_these_kcal_per_mol": 5.4}
{"isomer": "CSCN=C=S", "enthalpy_above_the_lowest_of_these_kcal_per_mol": 6.2}

### C7H11NO2 (±0.2 kcal/mol)

{"isomer": "O=C(O)C/N=C/CC1CC1", "enthalpy_above_the_lowest_of_these_kcal_per_mol": 0.0}
{"isomer": "O=C(O)C/N=C\\CC1CC1", "enthalpy_above_the_lowest_of_these_kcal_per_mol": 1.5}

### C18H14N2O2S (±1 kcal/mol)

{"isomer": "C=C(N)c1ccc(C(=O)CC(=O)c2cccc3csnc23)cc1", "enthalpy_above_the_lowest_of_these_kcal_per_mol": 0.0}
{"isomer": "CCOc1ccc(C#CCC(=O)c2ccns2)c2ncccc12", "enthalpy_above_the_lowest_of_these_kcal_per_mol": 34.0}

### C4H7P (±0.15 kcal/mol)

{"isomer": "C=C/C=C/P", "enthalpy_above_the_lowest_of_these_kcal_per_mol": 0.0}
{"isomer": "C=C/C=C\\P", "enthalpy_above_the_lowest_of_these_kcal_per_mol": 0.9}